Molecules relaxed and distorted, calculated positions (Å). Atoms in the order of the SMILES, hydrogens last

N#CCCC(=S)CCl

Relaxed:
atom x y z
N1 2.272 0.182 1.578
C2 1.719 0.704 0.708
C3 0.955 1.314 -0.381
C4 -0.485 0.781 -0.417
C5 -0.502 -0.715 -0.621
S6 -0.115 -1.397 -2.037
C7 -0.825 -1.552 0.583
Cl8 -2.486 -1.187 1.143
H9 0.950 2.394 -0.242
H10 1.452 1.093 -1.324
H11 -1.000 1.261 -1.247
H12 -1.000 1.041 0.506
H13 -0.153 -1.308 1.405
H14 -0.779 -2.608 0.349

3.198 eV higher:
atom x y z
N1 2.448 0.223 1.629
C2 1.686 0.729 0.720
C3 0.902 1.366 -0.438
C4 -0.459 0.786 -0.453
C5 -0.696 -0.678 -0.621
S6 -0.111 -1.376 -2.078
C7 -0.638 -1.539 0.642
Cl8 -2.449 -1.181 1.170
H9 0.904 2.438 -0.252
H10 1.402 1.132 -1.263
H11 -0.947 1.350 -1.320
H12 -1.119 1.041 0.540
H13 -0.235 -1.255 1.406
H14 -0.712 -2.599 0.280

CC(=O)OC1=C[C@H](Cl)C1

3.393 eV higher:
atom x y z
C1 1.336 -2.290 1.527
C2 0.481 -1.587 0.525
O3 0.059 -2.140 -0.579
O4 0.505 -0.448 0.645
C5 -0.183 0.461 -0.077
C6 -0.706 0.362 -1.364
C7 -1.103 1.894 -1.298
Cl8 -0.530 2.881 -2.710
C9 -0.477 2.107 -0.078
H10 1.126 -3.354 1.464
H11 2.302 -2.009 1.564
H12 0.917 -2.270 2.530
H13 -1.038 -0.352 -2.087
H14 -2.166 2.085 -1.277
H15 -1.008 2.376 0.846
H16 0.566 2.564 -0.002

Relaxed:
atom x y z
C1 1.271 -2.355 1.572
C2 0.526 -1.654 0.482
O3 0.045 -2.151 -0.494
O4 0.465 -0.309 0.748
C5 -0.172 0.497 -0.143
C6 -0.816 0.377 -1.313
C7 -1.161 1.841 -1.308
Cl8 -0.501 2.797 -2.668
C9 -0.364 1.973 0.025
H10 1.273 -3.422 1.376
H11 2.292 -1.980 1.611
H12 0.805 -2.146 2.532
H13 -1.040 -0.425 -1.992
H14 -2.214 2.093 -1.242
H15 -0.947 2.291 0.888
H16 0.536 2.577 -0.071

C#CCC/C(=N\O)C1CC1

0.346 eV higher:
atom x y z
C1 -0.184 -1.744 -3.533
C2 -0.028 -0.860 -2.706
C3 0.175 0.128 -1.691
C4 -0.734 -0.167 -0.417
C5 -0.428 0.815 0.650
N6 -0.920 2.035 0.625
O7 -1.715 2.263 -0.544
C8 0.423 0.513 1.765
C9 0.343 -0.820 2.465
C10 1.541 -0.490 1.605
H11 -0.322 -2.480 -4.287
H12 1.212 0.163 -1.395
H13 -0.106 1.109 -2.076
H14 -1.699 -0.153 -0.739
H15 -0.478 -1.178 -0.100
H16 -2.051 3.175 -0.377
H17 0.606 1.342 2.424
H18 -0.353 -1.577 2.089
H19 0.439 -0.831 3.499
H20 1.649 -1.010 0.708
H21 2.458 -0.305 2.147

Relaxed:
atom x y z
C1 -0.170 -1.753 -3.550
C2 -0.003 -0.890 -2.726
C3 0.174 0.128 -1.694
C4 -0.692 -0.166 -0.458
C5 -0.434 0.840 0.625
N6 -0.911 2.030 0.617
O7 -1.721 2.249 -0.518
C8 0.439 0.522 1.772
C9 0.341 -0.818 2.460
C10 1.546 -0.494 1.635
H11 -0.312 -2.507 -4.283
H12 1.225 0.170 -1.407
H13 -0.092 1.107 -2.088
H14 -1.741 -0.132 -0.744
H15 -0.475 -1.171 -0.100
H16 -2.018 3.149 -0.375
H17 0.636 1.372 2.407
H18 -0.361 -1.537 2.066
H19 0.440 -0.822 3.535
H20 1.653 -1.001 0.687
H21 2.474 -0.280 2.142

CO[C@](O)(Br)Cc1ccc(F)cc1

0.706 eV higher:
atom x y z
C1 -1.572 -1.151 1.867
O2 -0.185 -0.686 2.078
C3 0.069 0.644 1.922
O4 1.386 0.802 2.156
Br5 -0.972 1.684 3.407
C6 -0.354 1.281 0.614
C7 0.127 0.527 -0.630
C8 -0.758 -0.077 -1.518
C9 -0.389 -0.664 -2.611
C10 1.036 -0.835 -2.864
F11 1.452 -1.427 -3.971
C12 1.940 -0.249 -2.004
C13 1.487 0.447 -0.891
H14 -1.875 -0.983 0.825
H15 -2.201 -0.566 2.529
H16 -1.592 -2.144 2.118
H17 1.617 0.289 2.853
H18 0.019 2.306 0.637
H19 -1.435 1.318 0.564
H20 -1.827 0.074 -1.286
H21 -1.049 -1.165 -3.357
H22 3.020 -0.310 -2.220
H23 2.221 0.896 -0.213

Relaxed:
atom x y z
C1 -1.558 -1.116 1.885
O2 -0.218 -0.686 2.085
C3 0.048 0.643 1.920
O4 1.379 0.835 2.120
Br5 -0.959 1.687 3.380
C6 -0.377 1.279 0.603
C7 0.127 0.537 -0.610
C8 -0.781 -0.044 -1.494
C9 -0.353 -0.720 -2.632
C10 1.005 -0.805 -2.870
F11 1.433 -1.455 -3.964
C12 1.938 -0.234 -2.022
C13 1.490 0.437 -0.892
H14 -1.858 -0.982 0.847
H15 -2.232 -0.575 2.548
H16 -1.566 -2.172 2.129
H17 1.642 0.280 2.863
H18 0.000 2.300 0.626
H19 -1.463 1.340 0.579
H20 -1.843 0.044 -1.304
H21 -1.050 -1.167 -3.324
H22 2.989 -0.317 -2.252
H23 2.207 0.887 -0.221

C#Cc1cccc(CCOC)c1

Relaxed:
atom x y z
C1 1.803 -2.365 3.879
C2 1.098 -1.634 3.229
C3 0.263 -0.763 2.460
C4 -1.028 -0.454 2.897
C5 -1.823 0.401 2.147
C6 -1.340 0.949 0.964
C7 -0.054 0.652 0.512
C8 0.447 1.210 -0.790
C9 0.038 0.327 -1.955
O10 0.503 0.916 -3.146
C11 0.159 0.144 -4.273
C12 0.738 -0.207 1.268
H13 2.426 -3.007 4.452
H14 -1.392 -0.880 3.821
H15 -2.820 0.644 2.486
H16 -1.964 1.620 0.387
H17 0.047 2.210 -0.955
H18 1.535 1.290 -0.777
H19 0.460 -0.678 -1.834
H20 -1.055 0.224 -1.984
H21 0.609 -0.852 -4.222
H22 0.535 0.663 -5.149
H23 -0.926 0.033 -4.358
H24 1.740 -0.446 0.939

6.271 eV higher:
atom x y z
C1 1.830 -2.294 3.894
C2 1.036 -1.532 3.179
C3 0.185 -0.749 2.471
C4 -1.137 -0.435 2.944
C5 -1.733 0.411 2.258
C6 -1.417 1.022 0.958
C7 -0.057 0.599 0.458
C8 0.540 1.208 -0.753
C9 0.052 0.233 -1.913
O10 0.383 0.924 -3.169
C11 0.120 0.192 -4.263
C12 0.757 -0.025 1.361
H13 2.400 -3.111 4.552
H14 -1.475 -0.869 3.857
H15 -2.756 0.654 2.505
H16 -1.940 1.652 0.465
H17 0.087 2.162 -0.927
H18 1.457 1.433 -0.781
H19 0.366 -0.554 -1.899
H20 -0.999 0.235 -1.957
H21 0.574 -0.657 -4.119
H22 0.593 0.741 -5.192
H23 -1.051 0.053 -4.392
H24 1.785 -0.437 0.914

C#CCC(=C)C=C

0.152 eV higher:
atom x y z
C1 -0.752 -3.098 -0.535
C2 -0.199 -2.101 -0.230
C3 0.496 -0.827 0.151
C4 -0.342 0.422 -0.101
C5 -1.557 0.402 -0.647
C6 0.291 1.734 0.235
C7 1.531 1.863 0.773
H8 -1.249 -4.008 -0.816
H9 0.740 -0.862 1.208
H10 1.442 -0.766 -0.421
H11 -2.026 -0.517 -0.881
H12 -2.116 1.323 -0.769
H13 -0.317 2.571 0.058
H14 2.159 1.029 0.972
H15 1.887 2.840 1.003

Relaxed:
atom x y z
C1 -0.746 -3.096 -0.532
C2 -0.198 -2.066 -0.230
C3 0.474 -0.825 0.138
C4 -0.332 0.429 -0.108
C5 -1.567 0.408 -0.622
C6 0.298 1.701 0.244
C7 1.521 1.848 0.765
H8 -1.227 -4.005 -0.794
H9 0.748 -0.870 1.195
H10 1.415 -0.755 -0.414
H11 -2.052 -0.520 -0.888
H12 -2.108 1.331 -0.779
H13 -0.302 2.583 0.055
H14 2.165 1.005 0.974
H15 1.908 2.829 0.996